# Heats of reaction, computed (isolated molecules, 298.15 K, ±0.7 kcal/mol)

reaction	type	reaction enthalpy (kcal/mol)
CC(=O)c1ccc(CN)o1 + O[N+](=O)[O-] → CC(=O)c1cc([N+](=O)[O-])c(CN)o1 + O	nitration of the aromatic ring with nitric acid	-26.4
CC(=O)c1ccc(CN)o1 + CO → COC(C)(O)c1ccc(CN)o1	addition of methanol to the carbonyl group	-5.9
CC(=O)c1ccc(CN)o1 + ClCl → CC(=O)c1cc(Cl)c(CN)o1 + Cl	chlorination of the aromatic ring	-26.2
CC(=O)c1ccc(CN)o1 + O → CC(O)(O)c1ccc(CN)o1	hydration of the carbonyl group	-0.9
CC(=O)c1ccc(CN)o1 + ClCl → CC(=O)c1ccc(C(N)Cl)o1 + Cl	chlorination of a saturated carbon	-32.3
CC(=O)c1ccc(CN)o1 + C → CC + NCc1ccc(C=O)o1	exchange of groups with methane	10.1
CC(=O)c1ccc(CN)o1 + ClCl → NCc1ccc(C(=O)CCl)o1 + Cl	chlorination of a saturated carbon	-24.1
CC(=O)c1ccc(CN)o1 + ClCl → CC(=O)c1oc(CN)cc1Cl + Cl	chlorination of the aromatic ring	-24.8
C=CCNC(=O)OCC + O → CCOC(=O)NCC(C)O	addition of water to the C=C bond	-14.9
C=CCNC(=O)OCC + Cl → CCOC(=O)NCC(C)Cl	addition of hydrogen chloride to the C=C bond	-19.6
C=CCNC(=O)OCC + O → C=CCNC(=O)O + CCO	hydrolysis of the C(=O)-O bond	4.1
C=CCNC(=O)OCC + Br → CCOC(=O)NCC(C)Br	addition of hydrogen bromide to the C=C bond	-21.5
C=CCNC(=O)OCC + C → C=CCNC(=O)OC + CC	exchange of groups with methane	5.6
C=CCNC(=O)OCC + C=CC=C → CCOC(=O)NCC1CC=CCC1	Diels-Alder reaction with 1,3-butadiene	-40.7
C=CCNC(=O)OCC + ClCl → C=CCNC(=O)OC(C)Cl + Cl	chlorination of a saturated carbon	-31.5
C=CCNC(=O)OCC + ClCl → C=CC(Cl)NC(=O)OCC + Cl	chlorination of a saturated carbon	-30.8
CP(C)C(Br)CCc1ccncc1 → CP(C)C=CCc1ccncc1 + Br	loss of hydrogen bromide	17.3
CP(C)C(Br)CCc1ccncc1 + O[N+](=O)[O-] → CP(C)C(Br)CCc1ccncc1[N+](=O)[O-] + O	nitration of the aromatic ring with nitric acid	-26.3
CP(C)C(Br)CCc1ccncc1 + Cl → CP(C)C(Cl)CCc1ccncc1 + Br	exchange of bromine for chlorine	1.7
CP(C)C(Br)CCc1ccncc1 + ClCl → CP(C)C(Br)CC(Cl)c1ccncc1 + Cl	chlorination of a saturated carbon	-29.9
CP(C)C(Br)CCc1ccncc1 + N → CP(C)C(N)CCc1ccncc1 + Br	exchange of bromine for amino	5.9
CP(C)C(Br)CCc1ccncc1 + ClCl → CP(C)C(Br)CCc1ccncc1Cl + Cl	chlorination of the aromatic ring	-29.4
CP(C)C(Br)CCc1ccncc1 + ClCl → CP(C)C(Cl)(Br)CCc1ccncc1 + Cl	chlorination of a saturated carbon	-26.7
CP(C)C(Br)CCc1ccncc1 + C → CC(Br)P(C)C + CCc1ccncc1	exchange of groups with methane	3.2
C=CC1CCC(C=C)CC1 + [H][H] → C=CC1CCC(CC)CC1	hydrogenation of the C=C bond	-29.8
C=CC1CCC(C=C)CC1 + C=CC=C → C=CC1CCC(C2CC=CCC2)CC1	Diels-Alder reaction with 1,3-butadiene	-38.0
C=CC1CCC(C=C)CC1 + C → C=C + C=CC1CCC(C)CC1	exchange of groups with methane	4.8
C=CC1CCC(C=C)CC1 + Cl → C=CC1CCC(CCCl)CC1	addition of hydrogen chloride to the C=C bond	-14.9
C=CC1CCC(C=C)CC1 + Br → C=CC1CCC(CCBr)CC1	addition of hydrogen bromide to the C=C bond	-17.1
C=CC1CCC(C=C)CC1 + O → C=CC1CCC(C(C)O)CC1	addition of water to the C=C bond	-11.2
C=CC1CCC(C=C)CC1 + Br → C=CC1CCC(C(C)Br)CC1	addition of hydrogen bromide to the C=C bond	-19.2
C=CC1CCC(C=C)CC1 + ClCl → C=CC1CCC(C=C)C(Cl)C1 + Cl	chlorination of a saturated carbon	-30.1
ONC1(F)CCCC1 + ClCl → ONC1(F)CCC(Cl)C1 + Cl	chlorination of a saturated carbon	-31.1
ONC1(F)CCCC1 + ClCl → ONC1(F)CCCC1Cl + Cl	chlorination of a saturated carbon	-30.0
C=CCc1ccc(CC=C)o1 + ClCl → C=CCc1ccc(C(Cl)C=C)o1 + Cl	chlorination of a saturated carbon	-28.1
C=CCc1ccc(CC=C)o1 + Br → C=CCc1ccc(CC(C)Br)o1	addition of hydrogen bromide to the C=C bond	-20.4
C=CCc1ccc(CC=C)o1 + BrBr → C=CCc1ccc(CC(Br)CBr)o1	addition of bromine to the C=C bond	-30.7
C=CCc1ccc(CC=C)o1 + C → C=C + C=CCc1ccc(CC)o1	exchange of groups with methane	4.5
C=CCc1ccc(CC=C)o1 + Cl → C=CCc1ccc(CC(C)Cl)o1	addition of hydrogen chloride to the C=C bond	-18.6
C=CCc1ccc(CC=C)o1 + [H][H] → C=CCc1ccc(CCC)o1	hydrogenation of the C=C bond	-30.9
C=CCc1ccc(CC=C)o1 + Cl → C=CCc1ccc(CCCCl)o1	addition of hydrogen chloride to the C=C bond	-16.1
C=CCc1ccc(CC=C)o1 + C → C=CC + C=CCc1ccc(C)o1	exchange of groups with methane	1.7